Acidities (computed, isolated molecules, 298.15 K, from a machine-learned potential, ±2 kJ/mol)

C=CCNC=CC(=O)O

ion formed: atom | deprotonation enthalpy (kJ/mol)
C=CCNC=CC(=O)[O-]: O | 1447
C=CC[N-]C=CC(=O)O: N | 1467

C=CCNC=CC1CC1

C=CC[N-]C=CC1CC1: N | 1537

C=CCNC=CC1CO1

C=CC[N-]C=CC1CO1: N | 1511

C=CCNC=CC=O

C=CC[N-]C=CC=O: N | 1457

C=CCNC=CCC#N

C=CC[N-]C=CCC#N: N | 1497
C=CCNC=C[CH-]C#N: C | 1502

C=CCNC=CCCO

C=CC[N-]C=CCCO: N | 1514
C=CCNC=CCC[O-]: O | 1521